# Calculated bond dissociation enthalpy by substituent (isolated molecules, 298.15 K, ±0.02 eV)

substituent      molecule                       product                                bond dissociation enthalpy (eV)
hydroxymethyl    OCc1ccc2ccc(O)nc2c1            OCc1[c]c2nc(O)ccc2cc1 + [H]            4.982
methylthio       CSc1ccc2ccc(O)nc2c1            CSc1[c]c2nc(O)ccc2cc1 + [H]            4.963
aminomethyl      NCc1ccc2ccc(O)nc2c1            NCc1[c]c2nc(O)ccc2cc1 + [H]            4.977
ethynyl          C#Cc1ccc2ccc(O)nc2c1           C#Cc1[c]c2nc(O)ccc2cc1 + [H]           5.037
acetamido        CC(=O)Nc1ccc2ccc(O)nc2c1       CC(=O)Nc1[c]c2nc(O)ccc2cc1 + [H]       5.003
methoxycarbonyl  COC(=O)c1ccc2ccc(O)nc2c1       COC(=O)c1[c]c2nc(O)ccc2cc1 + [H]       5.022
acetoxy          CC(=O)Oc1ccc2ccc(O)nc2c1       CC(=O)Oc1[c]c2nc(O)ccc2cc1 + [H]       5.075
cyano            N#Cc1ccc2ccc(O)nc2c1           N#Cc1[c]c2nc(O)ccc2cc1 + [H]           5.060
trifluoromethyl  Oc1ccc2ccc(C(F)(F)F)cc2n1      Oc1ccc2ccc(C(F)(F)F)[c]c2n1 + [H]      5.049
ethyl            CCc1ccc2ccc(O)nc2c1            CCc1[c]c2nc(O)ccc2cc1 + [H]            4.976
nitro            O=[N+]([O-])c1ccc2ccc(O)nc2c1  O=[N+]([O-])c1[c]c2nc(O)ccc2cc1 + [H]  5.106
hydroxy          Oc1ccc2ccc(O)nc2c1             Oc1[c]c2nc(O)ccc2cc1 + [H]             5.020
phenyl           Oc1ccc2ccc(-c3ccccc3)cc2n1     Oc1ccc2ccc(-c3ccccc3)[c]c2n1 + [H]     4.975
mercapto         Oc1ccc2ccc(S)cc2n1             Oc1ccc2ccc(S)[c]c2n1 + [H]             4.986
bromo            Oc1ccc2ccc(Br)cc2n1            Oc1ccc2ccc(Br)[c]c2n1 + [H]            5.034
acetyl           CC(=O)c1ccc2ccc(O)nc2c1        CC(=O)c1[c]c2nc(O)ccc2cc1 + [H]        4.941
formyl           O=Cc1ccc2ccc(O)nc2c1           O=Cc1[c]c2nc(O)ccc2cc1 + [H]           5.011
benzyl           Oc1ccc2ccc(Cc3ccccc3)cc2n1     Oc1ccc2ccc(Cc3ccccc3)[c]c2n1 + [H]     4.978
tert-butyl       CC(C)(C)c1ccc2ccc(O)nc2c1      CC(C)(C)c1[c]c2nc(O)ccc2cc1 + [H]      4.923
carbamoyl        NC(=O)c1ccc2ccc(O)nc2c1        NC(=O)c1[c]c2nc(O)ccc2cc1 + [H]        4.897